Computed proton affinities (gas phase, 298.15 K, ±1.9 kJ/mol):

NCOCBr:

ion formed,atom,proton affinity (kJ/mol)
[NH3+]COCBr,N,882

SC1CCCCO1:

ion formed,atom,proton affinity (kJ/mol)
SC1CCCC[OH+]1,O,829
[SH2+]C1CCCCO1,S,807

NCN:

ion formed,atom,proton affinity (kJ/mol)
NC[NH3+],N,916

C#CCC(=O)CC#N:

ion formed,atom,proton affinity (kJ/mol)
C#CCC(=O)CC#[NH+],N,789
C#CCC(=[OH+])CC#N,O,775

CSCC(C=O)C1CO1:

ion formed,atom,proton affinity (kJ/mol)
C[SH+]CC(C=O)C1CO1,S,852
CSCC(C=O)C1C[OH+]1,O,847
CSCC(C=[OH+])C1CO1,O,835

NCC1CCN(Cl)C1:

ion formed,atom,proton affinity (kJ/mol)
NCC1CC[NH+](Cl)C1,N,950
[NH3+]CC1CCN(Cl)C1,N,948

CC(C)c1c[nH]cn1:

ion formed,atom,proton affinity (kJ/mol)
CC(C)c1c[nH]c[nH+]1,N,965

C=CCC1CCCO1:

ion formed,atom,proton affinity (kJ/mol)
C=CCC1CCC[OH+]1,O,862

PC=CBr:

ion formed,atom,proton affinity (kJ/mol)
[PH3+]C=CBr,P,842

CC(C)(O)CF:

ion formed,atom,proton affinity (kJ/mol)
CC(C)([OH2+])CF,O,793

CC(=O)c1ccncn1:

ion formed,atom,proton affinity (kJ/mol)
CC(=O)c1ccnc[nH+]1,N,889
CC(=O)c1cc[nH+]cn1,N,878
CC(=[OH+])c1ccncn1,O,834

C[Si](C)(C)CCC=O:

ion formed,atom,proton affinity (kJ/mol)
C[Si](C)(C)CCC=[OH+],O,814